Isomers (computed, gas phase, 298.15 K)

C17H23NO (±0.3 kcal/mol)

| isomer | enthalpy above the lowest of these (kcal/mol) |
| --- | --- |
| c1cc2c(cn1)C[C@@H]1[C@@H](OC3CCCCC3)CC[C@@H]21 | 10.9 |
| c1cc2c(cn1)C[C@@H]1[C@H](OC3CCCCC3)CC[C@@H]21 | 10.3 |
| c1cc2c(cn1)C[C@H]1[C@@H](OC3CCCCC3)CC[C@@H]21 | 3.5 |
| c1cc2c(cn1)C[C@@H]1[C@@H](OC3CCCCC3)CC[C@H]21 | 0.0 |

C14H17F2N3O (±0.9 kcal/mol)

| isomer | enthalpy above the lowest of these (kcal/mol) |
| --- | --- |
| FC(F)C1(CNc2cccc3onnc23)CCCCC1 | 36.2 |
| O=C(Nc1cccnc1)[C@@]1(C(F)F)C[C@H]2CCN[C@H]2C1 | 0.0 |

C8H12O2 (±0.2 kcal/mol)

| isomer | enthalpy above the lowest of these (kcal/mol) |
| --- | --- |
| CO/C=C\C(=O)CC1CC1 | 3.2 |
| CO/C=C/C(=O)CC1CC1 | 0.0 |

C20H32O2 (±0.3 kcal/mol)

| isomer | enthalpy above the lowest of these (kcal/mol) |
| --- | --- |
| CC(C)c1ccccc1C[C@@H]1CC[C@@H](C)C[C@H](OCCO)C1 | 0.9 |
| CC(C)c1ccccc1C[C@@H]1CC[C@H](C)C[C@H](OCCO)C1 | 0.5 |
| CC(C)c1ccccc1C[C@@H]1CC[C@@H](C)C[C@@H](OCCO)C1 | 0.3 |
| CC(C)c1ccccc1C[C@@H]1CC[C@H](C)C[C@@H](OCCO)C1 | 0.0 |

C11H17NO3 (±0.7 kcal/mol)

| isomer | enthalpy above the lowest of these (kcal/mol) |
| --- | --- |
| COCCC(OC)(OC)c1ccncc1 | 34.3 |
| COC(CN)(COc1ccccc1)OC | 30.0 |
| COCC(OC)(OC)c1ccc(N)cc1 | 28.8 |
| COc1ccc(C(CN)(OC)OC)cc1 | 28.4 |
| COC(CCO)(OC)c1ccc(N)cc1 | 16.0 |
| Nc1ccc(C[C@@H](O)[C@H](O)CCO)cc1 | 0.0 |

C13H18N8O2S (±1 kcal/mol)

| isomer | enthalpy above the lowest of these (kcal/mol) |
| --- | --- |
| CS(=O)(=O)[C@@H]1N[C@@H]2C[C@@H]2N1C#Cc1nnnn1/C=N/[C@@H]1CCCN1 | 110.9 |
| O=C[C@@]1(Cc2ncn[nH]2)CCC[C@@H]([C@@H](/C=N/O)Sc2nnn[nH]2)C1 | 50.0 |
| CN(C(=O)Nc1cc[nH]n1)[C@@]1(C)CN(CC(=O)n2cncn2)CS1 | 0.0 |

C4H3F3N2O2S2 (±0.6 kcal/mol)

| isomer | enthalpy above the lowest of these (kcal/mol) |
| --- | --- |
| NS(=O)(=O)c1ncsc1C(F)(F)F | 1.1 |
| O=S(=O)(NC(F)(F)F)c1cscn1 | 0.0 |

C13H13NO (±0.2 kcal/mol)

| isomer | enthalpy above the lowest of these (kcal/mol) |
| --- | --- |
| N#CCC(=O)/C=C\CCc1ccccc1 | 1.3 |
| N#CCC(=O)/C=C/CCc1ccccc1 | 0.0 |